## Enthalpies of homolysis of c1cc2c(s1)CNCC2 (calculated, gas phase, 298.15 K, machine-learned potential, ±0.5 kcal/mol)

bond: radicals formed, enthalpy of homolysis (kcal/mol)
- C-H: [CH]1NCCc2ccsc21 + [H] (hydrogen atom), 78.3
- C-H: [CH]1CNCc2sccc21 + [H] (hydrogen atom), 87.7
- C-H: [CH]1Cc2ccsc2CN1 + [H] (hydrogen atom), 93.0
- N-H: c1cc2c(s1)C[N]CC2 + [H] (hydrogen atom), 95.5
- C-H: [c]1csc2c1CCNC2 + [H] (hydrogen atom), 115.0
- C-H: [c]1cc2c(s1)CNCC2 + [H] (hydrogen atom), 117.4